## Bond strengths, calculated (gas phase, 298.15 K, machine-learned potential, ±0.6 kcal/mol)

### FCBCc1ccc(C(F)(F)F)cc1

bond,radicals formed,bond dissociation enthalpy (kcal/mol)
C-F,fluorine atom ([F]) + [CH2]BCc1ccc(C(F)(F)F)cc1,102.3
C-B,[CH2]F + [BH]Cc1ccc(C(F)(F)F)cc1,103.9
C-B,[BH]CF + [CH2]c1ccc(C(F)(F)F)cc1,93.1
C-C,[CH2]BCF + FC(F)(F)c1cc[c]cc1,96.2
C-C,FCBCc1cc[c]cc1 + F[C](F)F,110.8
C-F,FCBCc1ccc([C](F)F)cc1 + fluorine atom ([F]),118.6
C-H,F[CH]BCc1ccc(C(F)(F)F)cc1 + hydrogen atom ([H]),87.1
B-H,FC[B]Cc1ccc(C(F)(F)F)cc1 + hydrogen atom ([H]),104.9
C-H,FCB[CH]c1ccc(C(F)(F)F)cc1 + hydrogen atom ([H]),82.3
C-H,FCBCc1[c]cc(C(F)(F)F)cc1 + hydrogen atom ([H]),113.3
C-H,FCBCc1c[c]c(C(F)(F)F)cc1 + hydrogen atom ([H]),114.0

### C#Cc1cccc2cc(C=C)[nH]c12

bond,radicals formed,bond dissociation enthalpy (kcal/mol)
C-C,[C]#C + C=Cc1cc2ccc[c]c2[nH]1,142.6
C-C,C#Cc1cccc2c[c][nH]c12 + vinyl radical ([CH]=C),125.2
C-H,[C]#Cc1cccc2cc(C=C)[nH]c12 + hydrogen atom ([H]),126.2
C-H,C#Cc1[c]ccc2cc(C=C)[nH]c12 + hydrogen atom ([H]),114.2
C-H,C#Cc1c[c]cc2cc(C=C)[nH]c12 + hydrogen atom ([H]),113.3
C-H,C#Cc1cc[c]c2cc(C=C)[nH]c12 + hydrogen atom ([H]),113.3
C-H,C#Cc1cccc2[c]c(C=C)[nH]c12 + hydrogen atom ([H]),120.0
C-H,C#Cc1cccc2cc([C]=C)[nH]c12 + hydrogen atom ([H]),103.6
C-H,[CH]=Cc1cc2cccc(C#C)c2[nH]1 + hydrogen atom ([H]),111.0
N-H,C#Cc1cccc2c1[N]C(C=C)=C2 + hydrogen atom ([H]),94.4

### SC1NC1C1CC1

bond,radicals formed,bond dissociation enthalpy (kcal/mol)
C-S,sulfanyl radical ([SH]) + [CH]1NC1C1CC1,82.1
C-C,SC1[CH]N1 + [CH]1CC1,106.1
S-H,[S]C1NC1C1CC1 + hydrogen atom ([H]),83.2
C-H,S[C]1NC1C1CC1 + hydrogen atom ([H]),101.0
N-H,SC1[N]C1C1CC1 + hydrogen atom ([H]),96.5
C-H,SC1N[C]1C1CC1 + hydrogen atom ([H]),102.7
C-H,SC1NC1[C]1CC1 + hydrogen atom ([H]),106.4
C-H,SC1NC1C1[CH]C1 + hydrogen atom ([H]),109.8